Tautomers, computed (gas phase, 298.15 K, ±0.5 kcal/mol)

tautomer A	tautomer B	ΔH (A to B) (kcal/mol)	ΔG (A to B) (kcal/mol)	B at equilibrium (%)
N#CN1CCC(C=O)CC1=O	N#CN1CCC(=CO)C=C1O	20.4	20.5	<1
N#CN1CCC(C=O)CC1=O	N#CN1CCC(=CO)CC1=O	6.4	6.3	<1
N#CN1CCC(C=O)CC1=O	N#CN1CCC(C=O)C=C1O	16.7	16.7	<1
N#CN1CCC(CN)CC1=O	N#CN1CCC(CN)C=C1O	19.2	19.2	<1
N#CN1CCC(Cc2ccccc2)CC1=O	N#CN1CCC(Cc2ccccc2)C=C1O	19.4	19.2	<1
N#CN1CCC(Cl)CC1=O	N#CN1CCC(Cl)C=C1O	17.0	16.6	<1